Computed conformers of CC(=O)NCc1coc([C@@H]([C@H](O)[C@@H](C)CO)C(F)(F)CN)c1CN (isolated molecules, atoms numbered as in the SMILES, hydrogens last, ±0.4 kJ/mol):

conformer  shape                                                                                                                                                                                                                                relative energy (kJ/mol)
1          C1-C2-N4-C5 -167°; C2-N4-C5-C6 65°; N4-C5-C6-C7 -108°; O8-C9-C10-C11 106°; C9-C10-C11-O12 39°; hydrogen bond N4-H···N24 2.13 Å; hydrogen bond O12-H···O16 1.84 Å; hydrogen bond O16-H···O3 2.13 Å; hydrogen bond N24-H···O12 2.22 Å  0.0
2          C1-C2-N4-C5 -179°; C2-N4-C5-C6 -107°; N4-C5-C6-C7 -126°; O8-C9-C10-C11 -86°; C9-C10-C11-O12 -67°; hydrogen bond O12-H···N24 2.22 Å; hydrogen bond N24-H···O3 2.25 Å                                                                  44.1
3          C1-C2-N4-C5 -179°; C2-N4-C5-C6 100°; N4-C5-C6-C7 -7°; O8-C9-C10-C11 -50°; C9-C10-C11-O12 68°; hydrogen bond N21-H···O12 2.20 Å                                                                                                       46.2
4          C1-C2-N4-C5 1°; C2-N4-C5-C6 125°; N4-C5-C6-C7 111°; O8-C9-C10-C11 114°; C9-C10-C11-O12 64°; hydrogen bond N24-H···O12 2.27 Å                                                                                                         48.6
5          C1-C2-N4-C5 20°; C2-N4-C5-C6 86°; N4-C5-C6-C7 -106°; O8-C9-C10-C11 -40°; C9-C10-C11-O12 59°; hydrogen bond N4-H···N24 2.17 Å                                                                                                         52.2